Reaction energies (computed, isolated molecules, 298.15 K, machine-learned potential, ±3 kJ/mol)

{"reaction": "CSC1CCCCC1Br -> CSC1=CCCCC1 + hydrogen bromide (Br)", "type": "loss of hydrogen bromide", "heat_of_reaction_kj_per_mol": 68.4, "delta_g_kj_per_mol": 20.8}
{"reaction": "CSC1CCCCC1Br + ammonia (N) -> CSC1CCCCC1N + hydrogen bromide (Br)", "type": "exchange of bromine for amino", "heat_of_reaction_kj_per_mol": 18.6, "delta_g_kj_per_mol": 21.3}
{"reaction": "CSC1CCCCC1Br + hydrogen peroxide (OO) -> CS(=O)C1CCCCC1Br + water (O)", "type": "oxidation of the sulfur atom with hydrogen peroxide", "heat_of_reaction_kj_per_mol": -215.2, "delta_g_kj_per_mol": -207.9}
{"reaction": "CSC1CCCCC1Br -> CSC1C=CCCC1 + hydrogen bromide (Br)", "type": "loss of hydrogen bromide", "heat_of_reaction_kj_per_mol": 73.1, "delta_g_kj_per_mol": 26.2}
{"reaction": "CSC1CCCCC1Br + chlorine (ClCl) -> CSC1CCCCC1(Cl)Br + hydrogen chloride (Cl)", "type": "chlorination of a saturated carbon", "heat_of_reaction_kj_per_mol": -108.5, "delta_g_kj_per_mol": -104.6}
{"reaction": "CSC1CCCCC1Br + chlorine (ClCl) -> CSC1C(Cl)CCCC1Br + hydrogen chloride (Cl)", "type": "chlorination of a saturated carbon", "heat_of_reaction_kj_per_mol": -125.8, "delta_g_kj_per_mol": -122.2}
{"reaction": "CSC1CCCCC1Br + hydrogen chloride (Cl) -> CSC1CCCCC1Cl + hydrogen bromide (Br)", "type": "exchange of bromine for chlorine", "heat_of_reaction_kj_per_mol": 8.9, "delta_g_kj_per_mol": 8.7}